Calculated positions (Å) and forces (eV/Å, ±0.009), a distorted molecule. Atoms in the order of the SMILES, hydrogens last

CC(=O)CC(=O)/N=C\CC(=O)O:

Energy above the relaxed shape: 11.172 eV

atom  x (Å)   y (Å)   z (Å)   Fx (eV/Å)  Fy (eV/Å)  Fz (eV/Å)
C1    2.530   0.822   2.457   1.341      -2.705     -3.213
C2    1.180   0.461   1.435   29.106     37.675     -4.797
O3    0.722   -0.370  1.529   -25.110    -40.421    5.265
C4    1.534   1.167   0.064   2.692      -2.740     -1.756
C5    0.610   0.744   -0.877  -7.360     1.664      1.265
O6    0.712   0.011   -1.764  2.461      -4.602     -4.929
N7    -0.790  1.222   -0.774  -3.142     -3.233     2.141
C8    -1.912  0.293   -0.518  3.333      8.345      0.227
C9    -1.925  -1.117  -0.202  -2.587     2.498      -6.804
C10   -2.427  -1.668  -1.718  -7.862     -4.631     5.156
O11   -3.632  -2.337  -1.737  6.842      4.128      -0.311
O12   -1.612  -1.611  -2.649  3.001      0.950      -2.493
H13   3.688   0.777   1.979   -3.541     -0.440     1.031
H14   2.354   1.771   2.618   -0.370     5.146      1.348
H15   2.345   0.273   3.332   0.342      -0.939     1.149
H16   1.330   2.105   0.235   -0.231     5.450      0.729
H17   2.502   0.955   -0.581  -1.007     0.411      2.636
H18   -2.758  1.103   -0.415  0.954      -2.619     -0.433
H19   -1.016  -1.401  -0.035  5.127      -2.266     1.167
H20   -2.658  -1.419  0.381   -3.138     -1.305     2.974
H21   -0.779  -1.103  -2.399  -0.852     -0.364     -0.355

Bond to hydrogen, length, relaxed length, force on H away from its neighbour:
C1–H13 1.254 1.089 -3.648
C1–H14 0.979 1.090 5.279
C1–H15 1.049 1.085 1.389
C4–H16 0.975 1.089 5.419
C4–H17 1.182 1.090 -2.336
C8–H18 1.176 1.087 -2.529
C9–H19 0.967 1.088 5.687
C9–H20 0.984 1.086 4.500
O12–H21 1.007 0.979 -0.976